# Conformers of O[C@H](c1cccc2cnccc12)[C@@H]1CCNCO1 (calculated, gas phase, atoms numbered as in the SMILES, hydrogens last, ±0.1 kcal/mol)

| conformer | shape | relative energy (kcal/mol) |
| --- | --- | --- |
| 1 | H19-O1-C2-C3 -54°; O1-C2-C3-C4 -31°; O1-C2-C13-C14 -56°; C2 on C13 equatorial | 0.00 |
| 2 | H19-O1-C2-C3 89°; O1-C2-C3-C4 -38°; O1-C2-C13-C14 175°; C2 on C13 equatorial; hydrogen bond O1-H···O18 2.08 Å | 0.19 |
| 3 | H19-O1-C2-C3 170°; O1-C2-C3-C4 -18°; O1-C2-C13-C14 63°; hydrogen bond O1-H···O18 2.18 Å | 0.22 |
| 4 | H19-O1-C2-C3 35°; O1-C2-C3-C4 -112°; O1-C2-C13-C14 -53°; C2 on C13 equatorial | 1.39 |
| 5 | H19-O1-C2-C3 176°; O1-C2-C3-C4 -18°; O1-C2-C13-C14 59° | 1.56 |